## Enthalpies of isomers (calculated, isolated molecules, 298.15 K)

### C5H6N2O2S (±0.5 kcal/mol)

isomer: enthalpy above the lowest of these (kcal/mol)
NS(=O)(=O)c1ccccn1: 6.1
NS(=O)(=O)c1ccncc1: 7.8
COc1cnc(C(N)=O)s1: 0.0
CC(=O)CSc1ncno1: 29.9

### C17H21F2N3OS (±0.3 kcal/mol)

Cc1cccc2c1CC[C@H]2[C@@H](O)CN(c1ncns1)[C@H](C)C(F)F: 1.3
Cc1cccc2c1CC[C@H]2[C@@H](O)CN(c1ncns1)[C@@H](C)C(F)F: 0.0
Cc1cccc2c1CC[C@H]2[C@H](O)CN(c1ncns1)[C@H](C)C(F)F: 0.4
Cc1cccc2c1CC[C@H]2[C@H](O)CN(c1ncns1)[C@@H](C)C(F)F: 0.7

### C11H22O3S (±0.7 kcal/mol)

CCO[C@]1(OC(C)C)CCC[C@@H](OC)S1: 7.5
CC[C@H](C)[C@H]1CO[C@H](S(C)(=O)=O)C[C@@H]1C: 0.0

### C7H3F3N6O3S (±0.3 kcal/mol)

O=C(O/N=C(\OC(F)(F)F)c1nnsn1)n1cccn1: 0.2
O=C(O/N=C(/OC(F)(F)F)c1nnsn1)n1cccn1: 0.0

### C4H13NOSSi (±0.18 kcal/mol)

C[S@](=O)[C@H](CN)C[SiH3]: 0.1
C[S@](=O)[C@@H](CN)C[SiH3]: 0.0

### C8H12BrFO2 (±0.2 kcal/mol)

O=C[C@H]1C[C@@](Br)(CCO)C[C@@H]1F: 0.3
O=C[C@H]1C[C@@](Br)(CCO)C[C@H]1F: 0.1
O=C[C@H]1C[C@](Br)(CCO)C[C@@H]1F: 0.0
O=C[C@H]1C[C@](Br)(CCO)C[C@H]1F: 3.0

### C8H15NO (±0.2 kcal/mol)

CN(/C=C/CO)CC1CC1: 0.0
CN(/C=C\CO)CC1CC1: 3.3

### C7H15N (±0.18 kcal/mol)

C[C@H]1CC[C@H](CN)C1: 0.3
C[C@H]1CC[C@@H](CN)C1: 0.0